Computed reaction enthalpies from bond strengths (gas phase, 298.15 K, bond dissociation enthalpies in kJ/mol, from a machine-learned potential, ±2 kJ/mol):

FC(F)(F)OC1C=CC1 + Cl (hydrogen chloride) -> FC(F)(F)OC1C=CC1Cl + [H][H] (hydrogen); broken C-H in FC(F)(F)OC1C=CC1 385, Cl-H in Cl (hydrogen chloride) 431; formed C-Cl in FC(F)(F)OC1C=CC1Cl 321, H-H in [H][H] (hydrogen) 435; ΔH 816 - 756 = 60 kJ/mol

FC(F)C1C=CC1 + [H][H] (hydrogen) -> C1=CCC1 + FCF; broken C-C in FC(F)C1C=CC1 365, H-H in [H][H] (hydrogen) 435; formed C-H in C1=CCC1 380, C-H in FCF 425; ΔH 800 - 805 = -5 kJ/mol